## Computed enthalpies of homolysis (isolated molecules, 298.15 K, from a machine-learned potential, ±2 kJ/mol)

### CN(C)CCCC(C)(C)C

{"bond": "C-H", "radicals_formed": "[CH2]C(C)(C)CCCN(C)C + [H]", "enthalpy_of_homolysis_kj_per_mol": 426.3}
{"bond": "C-H", "radicals_formed": "CN(C)CC[CH]C(C)(C)C + [H]", "enthalpy_of_homolysis_kj_per_mol": 414.5}
{"bond": "C-H", "radicals_formed": "CN(C)C[CH]CC(C)(C)C + [H]", "enthalpy_of_homolysis_kj_per_mol": 409.6}
{"bond": "C-H", "radicals_formed": "[CH2]N(C)CCCC(C)(C)C + [H]", "enthalpy_of_homolysis_kj_per_mol": 386.0}
{"bond": "C-H", "radicals_formed": "CN(C)[CH]CCC(C)(C)C + [H]", "enthalpy_of_homolysis_kj_per_mol": 385.2}
{"bond": "C-C", "radicals_formed": "[CH2]CN(C)C + [CH2]C(C)(C)C", "enthalpy_of_homolysis_kj_per_mol": 370.3}
{"bond": "C-C", "radicals_formed": "C[C](C)CCCN(C)C + [CH3]", "enthalpy_of_homolysis_kj_per_mol": 361.6}
{"bond": "C-C", "radicals_formed": "[CH2]CCN(C)C + C[C](C)C", "enthalpy_of_homolysis_kj_per_mol": 358.7}
{"bond": "C-C", "radicals_formed": "[CH2]N(C)C + [CH2]CC(C)(C)C", "enthalpy_of_homolysis_kj_per_mol": 335.4}
{"bond": "C-N", "radicals_formed": "C[N]C + [CH2]CCC(C)(C)C", "enthalpy_of_homolysis_kj_per_mol": 331.7}
{"bond": "C-N", "radicals_formed": "[CH3] + C[N]CCCC(C)(C)C", "enthalpy_of_homolysis_kj_per_mol": 325.5}

### CC(=O)NC(C)(C)CC(C)(C)C

{"bond": "N-H", "radicals_formed": "CC(=O)[N]C(C)(C)CC(C)(C)C + [H]", "enthalpy_of_homolysis_kj_per_mol": 445.3}
{"bond": "C-H", "radicals_formed": "[CH2]C(C)(CC(C)(C)C)NC(C)=O + [H]", "enthalpy_of_homolysis_kj_per_mol": 426.6}
{"bond": "C-H", "radicals_formed": "[CH2]C(C)(C)CC(C)(C)NC(C)=O + [H]", "enthalpy_of_homolysis_kj_per_mol": 423.9}
{"bond": "C-H", "radicals_formed": "[CH2]C(=O)NC(C)(C)CC(C)(C)C + [H]", "enthalpy_of_homolysis_kj_per_mol": 411.7}
{"bond": "C-H", "radicals_formed": "CC(=O)NC(C)(C)[CH]C(C)(C)C + [H]", "enthalpy_of_homolysis_kj_per_mol": 411.2}
{"bond": "C-N", "radicals_formed": "C[C]=O + CC(C)(C)CC(C)(C)[NH]", "enthalpy_of_homolysis_kj_per_mol": 396.3}
{"bond": "C-N", "radicals_formed": "CC([NH])=O + C[C](C)CC(C)(C)C", "enthalpy_of_homolysis_kj_per_mol": 375.1}
{"bond": "C-C", "radicals_formed": "[CH3] + CC(C)(C)CC(C)(C)N[C]=O", "enthalpy_of_homolysis_kj_per_mol": 363.8}
{"bond": "C-C", "radicals_formed": "[CH2]C(C)(C)NC(C)=O + C[C](C)C", "enthalpy_of_homolysis_kj_per_mol": 347.5}
{"bond": "C-C", "radicals_formed": "C[C](C)CC(C)(C)NC(C)=O + [CH3]", "enthalpy_of_homolysis_kj_per_mol": 342.7}
{"bond": "C-C", "radicals_formed": "C[C](C)NC(C)=O + [CH2]C(C)(C)C", "enthalpy_of_homolysis_kj_per_mol": 333.2}
{"bond": "C-C", "radicals_formed": "C[C](CC(C)(C)C)NC(C)=O + [CH3]", "enthalpy_of_homolysis_kj_per_mol": 331.4}

### COC(=O)CC=CCC(=O)O

{"bond": "O-H", "radicals_formed": "COC(=O)CC=CCC([O])=O + [H]", "enthalpy_of_homolysis_kj_per_mol": 459.0}
{"bond": "C-H", "radicals_formed": "COC(=O)CC=[C]CC(=O)O + [H]", "enthalpy_of_homolysis_kj_per_mol": 458.1}
{"bond": "C-H", "radicals_formed": "COC(=O)C[C]=CCC(=O)O + [H]", "enthalpy_of_homolysis_kj_per_mol": 457.3}
{"bond": "C-O", "radicals_formed": "COC(=O)CC=CC[C]=O + [OH]", "enthalpy_of_homolysis_kj_per_mol": 456.9}
{"bond": "C-O", "radicals_formed": "C[O] + O=[C]CC=CCC(=O)O", "enthalpy_of_homolysis_kj_per_mol": 419.2}
{"bond": "C-H", "radicals_formed": "[CH2]OC(=O)CC=CCC(=O)O + [H]", "enthalpy_of_homolysis_kj_per_mol": 416.3}
{"bond": "C-C", "radicals_formed": "[CH2]C(=O)OC + [CH]=CCC(=O)O", "enthalpy_of_homolysis_kj_per_mol": 407.1}
{"bond": "C-C", "radicals_formed": "[CH]=CCC(=O)OC + [CH2]C(=O)O", "enthalpy_of_homolysis_kj_per_mol": 406.9}
{"bond": "C-O", "radicals_formed": "[CH3] + [O]C(=O)CC=CCC(=O)O", "enthalpy_of_homolysis_kj_per_mol": 367.6}
{"bond": "C-H", "radicals_formed": "COC(=O)[CH]C=CCC(=O)O + [H]", "enthalpy_of_homolysis_kj_per_mol": 340.6}
{"bond": "C-H", "radicals_formed": "COC(=O)CC=C[CH]C(=O)O + [H]", "enthalpy_of_homolysis_kj_per_mol": 340.0}
{"bond": "C-C", "radicals_formed": "CO[C]=O + [CH2]C=CCC(=O)O", "enthalpy_of_homolysis_kj_per_mol": 330.1}
{"bond": "C-C", "radicals_formed": "[CH2]C=CCC(=O)OC + O=[C]O", "enthalpy_of_homolysis_kj_per_mol": 326.5}